**Geometry and vibrations (computed, isolated molecules, Å, at the energy minimum)**

CSC[C@@H](C(=O)O)C(F)F, C5H8F2O2S:

Harmonic vibrations (cm^-1): 34, 65, 75, 92, 130, 143, 187, 233, 265, 317, 382, 442, 500, 568, 620, 659, 724, 760, 786, 820, 951, 980, 1016, 1078, 1090, 1126, 1152, 1176, 1219, 1267, 1302, 1345, 1361, 1392, 1421, 1442, 1468, 1479, 1495, 1818, 3044, 3062, 3103, 3116, 3126, 3134, 3148, 3760
Zero-point energy: 84.2 kcal/mol
Entropy at 298.15 K (vibrations below 60 cm^-1 counted as 60): 445.5 J/(mol K)
Rotational constants (GHz): 1.458, 0.802, 0.637

18
CSC[C@@H](C(=O)O)C(F)F
H -0.229 2.554 -2.554
H 0.114 1.569 1.190
F -1.129 -0.142 2.586
C 0.666 0.833 0.609
H -0.973 2.630 -0.950
S 1.184 1.554 -0.960
C 0.593 -1.458 -0.352
C -0.455 -1.040 1.823
H 1.592 0.600 1.135
H 0.556 -2.374 -1.975
O 1.627 -1.957 0.004
O -0.011 -1.741 -1.514
H -1.127 -0.228 -0.010
C -0.423 1.996 -1.642
C -0.170 -0.440 0.463
H -1.007 1.113 -1.892
F -1.256 -2.127 1.684
H 0.446 -1.344 2.355

CSC[C@@H](C(=O)O)c1ccc(C#N)cc1, C11H11NO2S:

Harmonic vibrations (cm^-1): 32, 33, 46, 66, 76, 106, 135, 143, 172, 191, 248, 279, 311, 327, 407, 445, 457, 503, 549, 561, 602, 635, 661, 698, 722, 742, 781, 795, 809, 853, 864, 886, 945, 976, 977, 996, 1019, 1041, 1079, 1130, 1157, 1199, 1207, 1221, 1232, 1250, 1294, 1320, 1331, 1360, 1365, 1418, 1448, 1456, 1479, 1490, 1545, 1612, 1659, 1814, 2281, 3042, 3058, 3095, 3126, 3129, 3146, 3185, 3194, 3210, 3212, 3762
Zero-point energy: 125.2 kcal/mol
Entropy at 298.15 K (vibrations below 60 cm^-1 counted as 60): 521.5 J/(mol K)
Rotational constants (GHz): 1.120, 0.254, 0.237

26
CSC[C@@H](C(=O)O)c1ccc(C#N)cc1
C 0.104 1.656 0.475
H -3.639 0.868 1.002
H 1.150 1.881 0.323
C -2.058 2.286 1.317
C 0.614 -1.836 0.180
C -2.902 3.231 1.991
C 0.493 -0.562 -0.656
O -0.941 -1.685 -2.237
H 1.473 -0.106 -0.788
H 4.153 -2.829 -0.310
H 3.445 -1.223 -0.501
C 3.334 -2.184 -0.003
N -3.581 3.994 2.535
H -2.185 -0.758 -0.165
H 0.885 -1.583 1.206
O 0.543 -0.185 -2.994
H -0.344 -2.353 0.198
H -0.305 3.513 1.479
C -2.590 1.080 0.855
C -1.770 0.169 0.207
H 3.376 -2.051 1.077
C -0.708 2.576 1.125
C -0.416 0.448 0.015
S 1.809 -3.014 -0.481
H 0.115 -0.433 -3.824
C -0.054 -0.901 -2.026

CSC[C@@H](C(=O)O)c1ccccc1, C10H12O2S:

Harmonic vibrations (cm^-1): 40, 45, 63, 81, 113, 134, 168, 199, 239, 258, 322, 354, 411, 437, 503, 562, 616, 625, 647, 711, 720, 743, 761, 783, 821, 863, 911, 928, 958, 978, 992, 1006, 1009, 1020, 1051, 1070, 1101, 1149, 1173, 1195, 1203, 1220, 1259, 1307, 1319, 1347, 1360, 1375, 1407, 1461, 1474, 1489, 1493, 1532, 1633, 1651, 1804, 3046, 3062, 3086, 3120, 3137, 3149, 3174, 3182, 3190, 3199, 3209, 3765
Zero-point energy: 126.4 kcal/mol
Entropy at 298.15 K (vibrations below 60 cm^-1 counted as 60): 478.9 J/(mol K)
Rotational constants (GHz): 0.754, 0.673, 0.439

25
CSC[C@@H](C(=O)O)c1ccccc1
H 2.559 -1.863 0.170
C -0.093 1.209 -0.660
H 1.084 -0.754 1.849
C 2.338 0.697 0.952
C 1.223 -0.319 0.860
H -1.347 -3.063 -1.718
O 2.372 1.299 2.156
C -1.286 1.796 -1.064
C -0.057 0.386 0.465
C -1.228 0.167 1.186
C -2.424 0.749 0.779
H -1.302 2.433 -1.937
H -0.177 -1.896 -2.352
H 3.078 1.957 2.112
H -1.347 -1.398 -1.103
H 1.745 -1.008 -1.127
S 0.433 -2.791 -0.205
O 3.104 0.973 0.064
H -3.385 2.016 -0.664
C -0.722 -2.210 -1.464
H 0.816 1.388 -1.222
H -3.329 0.565 1.341
H -1.205 -0.475 2.056
C -2.456 1.563 -0.348
C 1.608 -1.423 -0.129

CSC[C@@H](C(=O)O)c1cccs1, C8H10O2S2:

Harmonic vibrations (cm^-1): 27, 34, 58, 78, 90, 120, 169, 184, 243, 282, 303, 317, 466, 504, 561, 593, 624, 638, 701, 710, 731, 761, 777, 805, 859, 867, 878, 924, 934, 975, 1015, 1056, 1076, 1096, 1138, 1157, 1221, 1251, 1279, 1312, 1348, 1361, 1394, 1425, 1454, 1473, 1479, 1491, 1572, 1815, 3042, 3060, 3090, 3126, 3129, 3146, 3214, 3227, 3256, 3764
Zero-point energy: 105.3 kcal/mol
Entropy at 298.15 K (vibrations below 60 cm^-1 counted as 60): 479.7 J/(mol K)
Rotational constants (GHz): 1.110, 0.458, 0.393

22
CSC[C@@H](C(=O)O)c1cccs1
S 0.438 -0.196 2.952
H -0.712 -1.601 -4.243
O -0.811 2.623 0.445
H -1.941 -0.483 2.572
C -1.173 -0.973 3.166
O 1.387 2.185 0.489
H 1.622 -0.412 -4.058
C 0.250 1.798 0.429
H 1.955 0.679 -1.678
C -0.159 0.348 0.282
H -1.209 0.265 0.560
H 1.749 -0.326 1.001
S -1.233 -0.955 -1.951
H -0.459 3.520 0.504
H 0.503 -1.579 0.992
C -0.000 -0.060 -1.158
H -1.433 -0.870 4.217
C 0.893 -0.455 -3.265
H -1.126 -2.031 2.914
C 1.076 0.131 -1.982
C 0.698 -0.527 1.199
C -0.314 -1.081 -3.388